Conformers (calculated, isolated molecules, atoms numbered as in the SMILES, hydrogens last, ±0.4 kJ/mol)

CC(=O)OCC(=O)CCF:

conformer  shape                                                                                       energy above the lowest (kJ/mol)
1          C1-C2-O4-C5 173°; C2-O4-C5-C6 -73°; O4-C5-C6-O7 -3°; C5-C6-C8-C9 108°; C6-C8-C9-F10 -64°    0.00
2          C1-C2-O4-C5 174°; C2-O4-C5-C6 -69°; O4-C5-C6-O7 -13°; C5-C6-C8-C9 172°; C6-C8-C9-F10 -180°  0.56
3          C1-C2-O4-C5 174°; C2-O4-C5-C6 -68°; O4-C5-C6-O7 -12°; C5-C6-C8-C9 -72°; C6-C8-C9-F10 79°    3.03
4          C1-C2-O4-C5 -176°; C2-O4-C5-C6 67°; O4-C5-C6-O7 18°; C5-C6-C8-C9 94°; C6-C8-C9-F10 -177°    3.24

CS(=O)(=O)[C@@H]1C[C@H](C(F)(F)F)CO1:

conformer  shape                               energy above the lowest (kJ/mol)
1          C1-S2-C5-C6 176°; C6-C7-C8-F9 63°   0.00
2          C1-S2-C5-C6 168°; C6-C7-C8-F9 60°   12.41
3          C1-S2-C5-C6 71°; C6-C7-C8-F9 -59°   13.32
4          C1-S2-C5-C6 72°; C6-C7-C8-F9 -176°  13.47
5          C1-S2-C5-C6 -61°; C6-C7-C8-F9 -58°  17.47

COCOC(=O)CC(N)=O:

conformer  shape                                                                                                                    energy above the lowest (kJ/mol)
1          C1-O2-C3-O4 -70°; O2-C3-O4-C5 -178°; C3-O4-C5-O6 -1°; O4-C5-C7-C8 142°; C5-C7-C8-N9 34°; hydrogen bond N9-H···O6 2.01 Å  0.00
2          C1-O2-C3-O4 -168°; O2-C3-O4-C5 80°; C3-O4-C5-O6 7°; O4-C5-C7-C8 -157°; C5-C7-C8-N9 -25°; hydrogen bond N9-H···O6 1.98 Å  7.92
3          C1-O2-C3-O4 73°; O2-C3-O4-C5 -106°; C3-O4-C5-O6 -6°; O4-C5-C7-C8 -95°; C5-C7-C8-N9 -165°                                 8.28
4          C1-O2-C3-O4 -170°; O2-C3-O4-C5 82°; C3-O4-C5-O6 4°; O4-C5-C7-C8 161°; C5-C7-C8-N9 21°; hydrogen bond N9-H···O6 1.97 Å    8.81

O=C1OC[C@@H](C2CC2)[C@@H]1F:

conformer  shape             energy above the lowest (kJ/mol)
1          C4-C5-C6-C7 -88°  0.00
2          C4-C5-C6-C7 -91°  1.66
3          C4-C5-C6-C7 77°   3.37
4          C4-C5-C6-C7 -46°  3.85
5          C4-C5-C6-C7 45°   4.92

OC/C=C/C=N/OC(F)(F)F:

conformer  shape                                                                                       energy above the lowest (kJ/mol)
1          H12-O1-C2-C3 -69°; O1-C2-C3-C4 -4°; C3-C4-C5-N6 180°; C5-N6-O7-C8 180°; N6-O7-C8-F9 179°    0.00
2          H12-O1-C2-C3 -179°; O1-C2-C3-C4 0°; C3-C4-C5-N6 -180°; C5-N6-O7-C8 180°; N6-O7-C8-F9 61°    0.36
3          H12-O1-C2-C3 -62°; O1-C2-C3-C4 123°; C3-C4-C5-N6 179°; C5-N6-O7-C8 179°; N6-O7-C8-F9 61°    0.39
4          H12-O1-C2-C3 172°; O1-C2-C3-C4 129°; C3-C4-C5-N6 -180°; C5-N6-O7-C8 179°; N6-O7-C8-F9 61°   3.81
5          H12-O1-C2-C3 -72°; O1-C2-C3-C4 -120°; C3-C4-C5-N6 179°; C5-N6-O7-C8 -179°; N6-O7-C8-F9 61°  6.00

OC/C=C/C=N\OC(F)(F)F:

conformer  shape                                                                                       energy above the lowest (kJ/mol)
1          H12-O1-C2-C3 68°; O1-C2-C3-C4 4°; C3-C4-C5-N6 -180°; C5-N6-O7-C8 180°; N6-O7-C8-F9 -61°     0.00
2          H12-O1-C2-C3 -180°; O1-C2-C3-C4 0°; C3-C4-C5-N6 180°; C5-N6-O7-C8 -180°; N6-O7-C8-F9 -61°   0.50
3          H12-O1-C2-C3 -172°; O1-C2-C3-C4 -131°; C3-C4-C5-N6 180°; C5-N6-O7-C8 179°; N6-O7-C8-F9 61°  4.13
4          H12-O1-C2-C3 -179°; O1-C2-C3-C4 0°; C3-C4-C5-N6 1°; C5-N6-O7-C8 178°; N6-O7-C8-F9 -61°      11.22
5          H12-O1-C2-C3 71°; O1-C2-C3-C4 5°; C3-C4-C5-N6 4°; C5-N6-O7-C8 179°; N6-O7-C8-F9 61°         11.77